**Geometry of FC[C@@H]1CC[C@@H](C2CC2)C1, C9H15F (computed, isolated molecules, Å, at the energy minimum)**

25
FC[C@@H]1CC[C@@H](C2CC2)C1 C9H15F
C 0.3952 -0.4088 -2.0311
H 0.8133 1.7414 -2.1631
H 1.6353 -0.2784 1.9124
H -1.4016 1.2807 -3.1944
H -0.7116 -2.2780 2.0888
H 1.2576 1.5026 0.1259
H -0.4570 1.8410 0.3112
C 0.1109 1.0713 -1.6675
C 0.5903 -0.5177 1.7525
H -0.9552 -0.5706 0.3073
H -1.3351 0.0793 2.6667
C 0.1048 -0.2899 0.3514
H -2.0341 0.8725 -1.5838
H 0.0815 0.1807 3.8059
H 1.9269 -0.9226 -0.5869
H 1.1221 -0.5039 -2.8352
C 0.8529 -1.0700 -0.7284
H 0.7079 -2.1862 3.2241
F -1.5263 2.7922 -1.8788
H -0.5260 -0.8863 -2.3771
H 0.6585 -2.1413 -0.7001
C -0.3325 -0.2453 2.9052
C 0.2574 1.1519 -0.1379
C -1.2776 1.4467 -2.1236
C 0.0424 -1.6613 2.5565

Rotational constants (GHz): 2.393, 0.727, 0.610